Relaxed molecules: calculated positions (Å); atoms in the order of the SMILES, hydrogens last

**COC(=O)[C@H](Cl)CCCN**

22
COC(=O)[C@H](Cl)CCCN
C -0.156 3.254 -0.660
O -0.081 2.241 0.345
C 0.643 1.174 0.004
O 1.187 1.039 -1.063
C 0.708 0.172 1.136
Cl 1.815 0.859 2.377
C 1.231 -1.188 0.714
C 0.421 -1.905 -0.367
C -1.070 -2.014 -0.088
N -1.718 -0.722 -0.334
H -0.726 4.062 -0.217
H 0.840 3.589 -0.933
H -0.658 2.870 -1.545
H -0.269 0.121 1.603
H 2.257 -1.062 0.369
H 1.266 -1.807 1.613
H 0.565 -1.403 -1.325
H 0.836 -2.909 -0.472
H -1.491 -2.824 -0.692
H -1.235 -2.279 0.958
H -2.700 -0.765 -0.098
H -1.667 -0.502 -1.321

**c1cnc(-c2cccs2)nc1**

17
c1cnc(-c2cccs2)nc1
C -0.920 -0.833 -2.911
C 0.303 -1.269 -2.425
N 0.742 -0.948 -1.210
C -0.063 -0.174 -0.470
C 0.408 0.178 0.864
C -0.235 0.939 1.807
C 0.521 1.076 2.997
C 1.719 0.417 2.927
S 1.937 -0.371 1.426
N -1.259 0.304 -0.842
C -1.672 -0.033 -2.061
H -1.269 -1.100 -3.896
H 0.954 -1.896 -3.020
H -1.208 1.370 1.632
H 0.197 1.633 3.861
H 2.484 0.356 3.683
H -2.637 0.350 -2.362

**F/C=C/c1cccc(Cl)c1**

16
F/C=C/c1cccc(Cl)c1
F 3.999 0.457 -0.675
C 2.795 0.152 -0.171
C 1.682 0.514 -0.799
C 0.332 0.210 -0.313
C -0.723 0.148 -1.227
C -2.008 -0.169 -0.806
C -2.270 -0.427 0.533
C -1.221 -0.348 1.440
Cl -1.529 -0.641 3.119
C 0.066 -0.027 1.039
H 2.862 -0.407 0.749
H 1.776 1.031 -1.744
H -0.527 0.339 -2.273
H -2.813 -0.217 -1.526
H -3.264 -0.673 0.875
H 0.844 0.059 1.783

**OC(O)(CCl)c1ccc(Cl)cc1**

20
OC(O)(CCl)c1ccc(Cl)cc1
O 2.299 -0.669 0.130
C 1.206 -0.196 0.859
O 1.562 0.907 1.650
C 0.673 -1.253 1.823
Cl 1.967 -1.879 2.877
C 0.104 0.146 -0.125
C -0.896 1.039 0.254
C -1.946 1.333 -0.608
C -1.987 0.723 -1.854
Cl -3.291 1.083 -2.933
C -0.999 -0.167 -2.250
C 0.044 -0.457 -1.380
H 2.924 -1.027 0.771
H 1.949 1.562 1.062
H -0.091 -0.822 2.460
H 0.278 -2.094 1.263
H -0.847 1.515 1.223
H -2.723 2.025 -0.321
H -1.049 -0.625 -3.227
H 0.823 -1.144 -1.676